Calculated bond dissociation enthalpies (isolated molecules, 298.15 K, from a machine-learned potential, ±0.5 kcal/mol)

CCCOC(=O)COC

bond: radicals formed | bond dissociation enthalpy (kcal/mol)
- C-H: [CH2]CCOC(=O)COC + hydrogen atom, [H] | 101.8
- C-H: C[CH]COC(=O)COC + hydrogen atom, [H] | 99.4
- C-O: CCC[O] + COC[C]=O | 99.1
- C-H: CC[CH]OC(=O)COC + hydrogen atom, [H] | 98.3
- C-H: [CH2]OCC(=O)OCCC + hydrogen atom, [H] | 97.3
- C-O: [CH2]CC + COCC([O])=O | 90.8
- C-C: methyl radical, [CH3] + [CH2]COC(=O)COC | 90.8
- C-C: ethyl radical, [CH2]C + [CH2]OC(=O)COC | 89.4
- C-H: CCCOC(=O)[CH]OC + hydrogen atom, [H] | 88.1
- C-C: CCCO[C]=O + [CH2]OC | 87.3
- C-O: CCCOC(=O)C[O] + methyl radical, [CH3] | 85.0
- C-O: [CH2]C(=O)OCCC + methoxy radical, C[O] | 79.5

CC(=O)CN(C)C(=O)CC(C)C

- C-H: [CH2]C(C)CC(=O)N(C)CC(C)=O + hydrogen atom, [H] | 101.8
- C-H: C[C](C)CC(=O)N(C)CC(C)=O + hydrogen atom, [H] | 97.1
- C-H: [CH2]C(=O)CN(C)C(=O)CC(C)C + hydrogen atom, [H] | 96.8
- C-H: CC(=O)CN(C)C(=O)[CH]C(C)C + hydrogen atom, [H] | 94.8
- C-H: [CH2]N(CC(C)=O)C(=O)CC(C)C + hydrogen atom, [H] | 92.9
- C-N: C[N]CC(C)=O + CC(C)C[C]=O | 91.5
- C-N: CC(=O)C[N]C(=O)CC(C)C + methyl radical, [CH3] | 89.8
- C-C: C[CH]CC(=O)N(C)CC(C)=O + methyl radical, [CH3] | 88.7
- C-C: CC(=O)CN(C)[C]=O + [CH2]C(C)C | 87.4
- C-C: methyl radical, [CH3] + CC(C)CC(=O)N(C)C[C]=O | 85.3
- C-C: [CH2]C(=O)N(C)CC(C)=O + isopropyl radical, C[CH]C | 85.2
- C-H: CC(=O)[CH]N(C)C(=O)CC(C)C + hydrogen atom, [H] | 84.6
- C-N: [CH2]C(C)=O + C[N]C(=O)CC(C)C | 84.5
- C-C: acetyl radical, C[C]=O + [CH2]N(C)C(=O)CC(C)C | 75.7

C#CCC(=O)OC(C)Cc1ccc(OC)cc1

- C-H: [C]#CCC(=O)OC(C)Cc1ccc(OC)cc1 + hydrogen atom, [H] | 133.5
- C-C: [C]#C + [CH2]C(=O)OC(C)Cc1ccc(OC)cc1 | 118.6
- C-H: C#CCC(=O)OC(C)Cc1c[c]c(OC)cc1 + hydrogen atom, [H] | 112.3
- C-H: C#CCC(=O)OC(C)Cc1[c]cc(OC)cc1 + hydrogen atom, [H] | 112.3
- C-C: C#CCC(=O)OC([CH2])C + COc1cc[c]cc1 | 105.2
- C-H: C#CCC(=O)OC([CH2])Cc1ccc(OC)cc1 + hydrogen atom, [H] | 102.9
- C-O: C#CCC(=O)OC(C)Cc1cc[c]cc1 + methoxy radical, C[O] | 101.8
- C-O: C#CC[C]=O + COc1ccc(CC(C)[O])cc1 | 101.3
- C-H: C#CCC(=O)O[C](C)Cc1ccc(OC)cc1 + hydrogen atom, [H] | 99.1
- C-H: C#CCC(=O)OC(C)Cc1ccc(O[CH2])cc1 + hydrogen atom, [H] | 97.4
- C-O: C#CCC([O])=O + C[CH]Cc1ccc(OC)cc1 | 92.2
- C-C: C#CCC(=O)O[CH]Cc1ccc(OC)cc1 + methyl radical, [CH3] | 90.8
- C-H: C#CCC(=O)OC(C)[CH]c1ccc(OC)cc1 + hydrogen atom, [H] | 89.1
- C-H: C#C[CH]C(=O)OC(C)Cc1ccc(OC)cc1 + hydrogen atom, [H] | 85.4
- C-C: C#C[CH2] + COc1ccc(CC(C)O[C]=O)cc1 | 79.2
- C-C: C#CCC(=O)O[CH]C + [CH2]c1ccc(OC)cc1 | 77.6
- C-O: C#CCC(=O)OC(C)Cc1ccc([O])cc1 + methyl radical, [CH3] | 64.1

CSCC(=O)C=CCOC(C)=O

- C-H: CSCC(=O)[C]=CCOC(C)=O + hydrogen atom, [H] | 110.4
- C-H: CSCC(=O)C=[C]COC(C)=O + hydrogen atom, [H] | 109.4
- C-C: [CH]=CC(=O)CSC + [CH2]OC(C)=O | 100.5
- C-O: CSCC(=O)C=CC[O] + acetyl radical, C[C]=O | 99.8
- C-H: [CH2]C(=O)OCC=CC(=O)CSC + hydrogen atom, [H] | 98.5
- C-C: CSC[C]=O + [CH]=CCOC(C)=O | 97.6
- C-C: CSCC(=O)C=CCO[C]=O + methyl radical, [CH3] | 94.9
- C-H: [CH2]SCC(=O)C=CCOC(C)=O + hydrogen atom, [H] | 94.6
- C-H: CS[CH]C(=O)C=CCOC(C)=O + hydrogen atom, [H] | 85.6
- C-H: CSCC(=O)C=C[CH]OC(C)=O + hydrogen atom, [H] | 79.5
- C-C: [CH2]SC + CC(=O)OCC=C[C]=O | 76.6
- C-S: methyl radical, [CH3] + CC(=O)OCC=CC(=O)C[S] | 75.3
- C-O: [CH2]C=CC(=O)CSC + CC([O])=O | 70.3
- C-S: C[S] + [CH2]C(=O)C=CCOC(C)=O | 68.2